Computed conformers (isolated molecules, atoms numbered as in the SMILES, hydrogens last, machine-learned potential, ±0.4 kJ/mol)

**CC(=O)OCC(=S)C(C)(C)C**

| conformer | shape | ΔE (kJ/mol) |
| --- | --- | --- |
| 1 | C1-C2-O4-C5 -174°; C2-O4-C5-C6 75°; O4-C5-C6-S7 11°; C5-C6-C8-C9 79° | 0.0 |
| 2 | C1-C2-O4-C5 179°; C2-O4-C5-C6 169°; O4-C5-C6-S7 127°; C5-C6-C8-C9 -152° | 9.8 |
| 3 | C1-C2-O4-C5 -180°; C2-O4-C5-C6 -175°; O4-C5-C6-S7 -94°; C5-C6-C8-C9 -43° | 11.5 |
| 4 | C1-C2-O4-C5 -177°; C2-O4-C5-C6 -81°; O4-C5-C6-S7 144°; C5-C6-C8-C9 80° | 11.6 |
| 5 | C1-C2-O4-C5 179°; C2-O4-C5-C6 176°; O4-C5-C6-S7 92°; C5-C6-C8-C9 169° | 12.7 |

**CC(=O)OCC(=S)C(F)F**

| conformer | shape | ΔE (kJ/mol) |
| --- | --- | --- |
| 1 | C1-C2-O4-C5 -175°; C2-O4-C5-C6 81°; O4-C5-C6-S7 -5°; C5-C6-C8-F9 55° | 0.0 |
| 2 | C1-C2-O4-C5 176°; C2-O4-C5-C6 -76°; O4-C5-C6-S7 -8°; C5-C6-C8-F9 157° | 6.2 |
| 3 | C1-C2-O4-C5 -178°; C2-O4-C5-C6 72°; O4-C5-C6-S7 -148°; C5-C6-C8-F9 -73° | 7.2 |
| 4 | C1-C2-O4-C5 -179°; C2-O4-C5-C6 66°; O4-C5-C6-S7 40°; C5-C6-C8-F9 -169° | 7.9 |
| 5 | C1-C2-O4-C5 -180°; C2-O4-C5-C6 176°; O4-C5-C6-S7 94°; C5-C6-C8-F9 48° | 13.9 |

**CC(=O)OCC(=S)[C@@H]1CO1**

| conformer | shape | ΔE (kJ/mol) |
| --- | --- | --- |
| 1 | C1-C2-O4-C5 -175°; C2-O4-C5-C6 74°; O4-C5-C6-S7 17°; C5-C6-C8-C9 57° | 0.0 |
| 2 | C1-C2-O4-C5 174°; C2-O4-C5-C6 -83°; O4-C5-C6-S7 9°; C5-C6-C8-C9 59° | 4.5 |
| 3 | C1-C2-O4-C5 173°; C2-O4-C5-C6 -109°; O4-C5-C6-S7 -128°; C5-C6-C8-C9 43° | 8.6 |
| 4 | C1-C2-O4-C5 177°; C2-O4-C5-C6 -69°; O4-C5-C6-S7 172°; C5-C6-C8-C9 92° | 17.8 |
| 5 | C1-C2-O4-C5 179°; C2-O4-C5-C6 62°; O4-C5-C6-S7 -157°; C5-C6-C8-C9 109° | 20.4 |

**CC(=O)OCC(=S)P(C)C**

| conformer | shape | ΔE (kJ/mol) |
| --- | --- | --- |
| 1 | C1-C2-O4-C5 175°; C2-O4-C5-C6 -72°; O4-C5-C6-S7 -19°; C5-C6-P8-C9 -168° | 0.0 |
| 2 | C1-C2-O4-C5 178°; C2-O4-C5-C6 157°; O4-C5-C6-S7 144°; C5-C6-P8-C9 -155° | 3.8 |
| 3 | C1-C2-O4-C5 179°; C2-O4-C5-C6 173°; O4-C5-C6-S7 99°; C5-C6-P8-C9 49° | 8.5 |
| 4 | C1-C2-O4-C5 -177°; C2-O4-C5-C6 -175°; O4-C5-C6-S7 -97°; C5-C6-P8-C9 -155° | 8.5 |